Bonds broken and formed (calculated, isolated molecules, 298.15 K, bond dissociation enthalpies in kJ/mol, machine-learned potential, ±2 kJ/mol)

C=CCC(=O)C(=O)C(F)(F)F + F → FF + C=CCC(=O)C(=O)C(F)F; broken F-C in C=CCC(=O)C(=O)C(F)(F)F 477.5, F-H in F 570.3; formed F-F in FF 160.4, C-H in C=CCC(=O)C(=O)C(F)F 384.9; ΔH 1047.8 - 545.3 = 502.5 kJ/mol

C=CCC(=O)C(=O)CC#N + O → N#CCC(=O)O + C=CCC=O; broken C-C in C=CCC(=O)C(=O)CC#N 312.1, O-H in O 496.4; formed C-O in N#CCC(=O)O 458.5, C-H in C=CCC=O 371.7; ΔH 808.5 - 830.2 = -21.7 kJ/mol